**Calculated bond lengths and angles (gas phase, atoms numbered as in the SMILES, hydrogens last)**

NS(=O)(=O)[C@H]1CS[C@](C(F)(F)F)(S(N)(=O)=O)C[C@@H]1Cl:

bond,length (Å)
N1-S2,1.633
S2=O3,1.429
S2=O4,1.428
S2-C5,1.806
C5-C6,1.528
C6-S7,1.806
S7-C8,1.812
C8-C9,1.542
C9-F10,1.329
C9-F11,1.339
C9-F12,1.334
C8-S13,1.836
S13-N14,1.623
S13=O15,1.423
S13=O16,1.423
C8-C17,1.535
C17-C18,1.525
C18-Cl19,1.794
C18-C5,1.522

angle,value (degrees)
N1-S2-O3,105.4
N1-S2-O4,111.3
N1-S2-C5,104.2
O3-S2-O4,121.0
O3-S2-C5,107.0
O4-S2-C5,106.6
S2-C5-C6,105.5
S2-C5-C18,112.5
C6-C5-C18,110.1
C5-C6-S7,114.2
C6-S7-C8,100.8
S7-C8-C9,111.4
S7-C8-S13,106.3
S7-C8-C17,112.7

NS(=O)(=O)[C@H]1CS[C@@](C(F)(F)F)(S(N)(=O)=O)C[C@H]1Cl:

bond,length (Å)
N1-S2,1.635
S2=O3,1.428
S2=O4,1.432
S2-C5,1.809
C5-C6,1.524
C6-S7,1.805
S7-C8,1.818
C8-C9,1.539
C9-F10,1.331
C9-F11,1.351
C9-F12,1.320
C8-S13,1.848
S13-N14,1.617
S13=O15,1.421
S13=O16,1.422
C8-C17,1.539
C17-C18,1.524
C18-Cl19,1.793
C18-C5,1.524

angle,value (degrees)
N1-S2-O3,105.9
N1-S2-O4,110.1
N1-S2-C5,102.4
O3-S2-O4,120.7
O3-S2-C5,106.7
O4-S2-C5,109.5
S2-C5-C6,110.3
S2-C5-C18,116.4
C6-C5-C18,109.3
C5-C6-S7,114.8
C6-S7-C8,101.4
S7-C8-C9,109.6
S7-C8-S13,104.8
S7-C8-C17,115.7

NS(=O)(=O)[C@H]1CS[C@H](Cl)C1:

bond,length (Å)
N1-S2,1.642
S2=O3,1.428
S2=O4,1.429
S2-C5,1.777
C5-C6,1.527
C6-S7,1.826
S7-C8,1.800
C8-Cl9,1.805
C8-C10,1.519
C10-C5,1.521

angle,value (degrees)
N1-S2-O3,108.3
N1-S2-O4,107.5
N1-S2-C5,102.6
O3-S2-O4,121.6
O3-S2-C5,107.1
O4-S2-C5,108.1
S2-C5-C6,109.6
S2-C5-C10,113.2
C6-C5-C10,106.9
C5-C6-S7,105.5
C6-S7-C8,94.4
S7-C8-Cl9,112.7
S7-C8-C10,106.3
Cl9-C8-C10,109.8

NS(=O)(=O)[C@H]1CS[C@@H](Cl)C1:

bond,length (Å)
N1-S2,1.644
S2=O3,1.428
S2=O4,1.428
S2-C5,1.777
C5-C6,1.521
C6-S7,1.818
S7-C8,1.818
C8-Cl9,1.788
C8-C10,1.525
C10-C5,1.521

angle,value (degrees)
N1-S2-O3,107.6
N1-S2-O4,107.8
N1-S2-C5,103.5
O3-S2-O4,122.0
O3-S2-C5,107.2
O4-S2-C5,107.2
S2-C5-C6,112.8
S2-C5-C10,113.1
C6-C5-C10,106.4
C5-C6-S7,104.2
C6-S7-C8,94.1
S7-C8-Cl9,112.4
S7-C8-C10,107.5
Cl9-C8-C10,110.9

NS(=O)(=O)[C@H]1CS[C@H]2CSC[C@](F)(CCO)[C@@H]2C1:

bond,length (Å)
N1-S2,1.648
S2=O3,1.428
S2=O4,1.429
S2-C5,1.784
C5-C6,1.527
C6-S7,1.807
S7-C8,1.834
C8-C9,1.520
C9-S10,1.808
S10-C11,1.802
C11-C12,1.522
C12-F13,1.415
C12-C14,1.521
C14-C15,1.522
C15-O16,1.420
C12-C17,1.534
C17-C18,1.527
C18-C5,1.538
C17-C8,1.531

angle,value (degrees)
N1-S2-O3,109.3
N1-S2-O4,106.3
N1-S2-C5,102.7
O3-S2-O4,121.4
O3-S2-C5,107.4
O4-S2-C5,108.2
S2-C5-C6,110.3
S2-C5-C18,111.0
C6-C5-C18,113.2
C5-C6-S7,110.6
C6-S7-C8,100.5
S7-C8-C9,110.5
S7-C8-C17,110.9
C9-C8-C17,112.4

NS(=O)(=O)[C@H]1CS[C@@H]2CSC[C@](F)(CCO)[C@@H]2C1:

bond,length (Å)
N1-S2,1.633
S2=O3,1.441
S2=O4,1.428
S2-C5,1.786
C5-C6,1.535
C6-S7,1.798
S7-C8,1.821
C8-C9,1.529
C9-S10,1.800
S10-C11,1.811
C11-C12,1.527
C12-F13,1.414
C12-C14,1.528
C14-C15,1.522
C15-O16,1.423
C12-C17,1.531
C17-C18,1.529
C18-C5,1.534
C17-C8,1.563

angle,value (degrees)
N1-S2-O3,109.7
N1-S2-O4,107.4
N1-S2-C5,103.8
O3-S2-O4,119.4
O3-S2-C5,107.2
O4-S2-C5,108.3
S2-C5-C6,106.8
S2-C5-C18,113.1
C6-C5-C18,113.3
C5-C6-S7,110.5
C6-S7-C8,97.4
S7-C8-C9,106.5
S7-C8-C17,112.5
C9-C8-C17,115.2